Conformers, calculated (gas phase, atoms numbered as in the SMILES, hydrogens last, from a machine-learned potential, ±0.1 kcal/mol)

N#C[C@@]1(Cl)CC[C@H]2CCC[C@H]2S1:

conformer,shape,energy above the lowest (kcal/mol)
1,C2 on C3 equatorial; Cl4 on C3 axial; C8 on C7 axial; C10 on C11 equatorial,0.00
2,C2 on C3 axial; Cl4 on C3 equatorial; C8 on C7 equatorial; C10 on C11 axial,0.93
3,differs in other angles,2.41
4,differs in other angles,3.63
5,differs in other angles,4.14

N#C[C@@]1(Cl)CCN[C@@H]2CCC[C@@H]([C@H](O)c3c[nH]cn3)[C@@H]21:

conformer,shape,energy above the lowest (kcal/mol)
1,C11-C12-C13-O14 -54°; C12-C13-O14-H35 -172°; C12-C13-C15-C16 73°; C2 on C3 equatorial; Cl4 on C3 axial; C9 on C8 axial; C12 on C20 equatorial; N7 on C8 equatorial; C13 on C12 axial; C3 on C20 axial,0.00
2,C11-C12-C13-O14 64°; C12-C13-O14-H35 -127°; C12-C13-C15-C16 -58°; C2 on C3 equatorial; Cl4 on C3 axial; C9 on C8 axial; C12 on C20 equatorial; N7 on C8 equatorial; C13 on C12 axial; C3 on C20 axial; hydrogen bond O14-H···N19 2.01 Å,0.25
3,C11-C12-C13-O14 61°; C12-C13-O14-H35 -131°; C12-C13-C15-C16 -53°; hydrogen bond O14-H···N19 2.02 Å,1.12
4,C11-C12-C13-O14 -49°; C12-C13-O14-H35 -93°; C12-C13-C15-C16 -94°; hydrogen bond O14-H···N19 2.16 Å,1.27

N#C[C@@]1(Cl)CCN[C@@H]2CCC[C@H]([C@H](O)c3c[nH]cn3)[C@@H]21:

conformer,shape,energy above the lowest (kcal/mol)
1,C11-C12-C13-O14 -86°; C12-C13-O14-H35 -7°; C12-C13-C15-C16 132°; C2 on C3 axial; Cl4 on C3 equatorial; C9 on C8 equatorial; C12 on C20 axial; N7 on C8 axial; C13 on C12 axial; C3 on C20 equatorial; hydrogen bond O14-H···N7 1.75 Å,0.00
2,C11-C12-C13-O14 75°; C12-C13-O14-H35 60°; C12-C13-C15-C16 101°; C2 on C3 axial; Cl4 on C3 equatorial; C9 on C8 equatorial; C12 on C20 axial; N7 on C8 axial; C13 on C12 axial; C3 on C20 equatorial; hydrogen bond N7-H···N19 2.03 Å,2.37
3,C11-C12-C13-O14 76°; C12-C13-O14-H35 179°; C12-C13-C15-C16 94°; C2 on C3 axial; Cl4 on C3 equatorial; C9 on C8 equatorial; C12 on C20 axial; N7 on C8 axial; C13 on C12 axial; C3 on C20 equatorial; hydrogen bond N7-H···N19 2.08 Å,2.66
4,C11-C12-C13-O14 172°; C12-C13-O14-H35 -69°; C12-C13-C15-C16 -118°; C2 on C3 axial; Cl4 on C3 equatorial; C9 on C8 equatorial; C12 on C20 axial; N7 on C8 axial; C13 on C12 axial; C3 on C20 equatorial,3.48
5,C11-C12-C13-O14 -85°; C12-C13-O14-H35 164°; C12-C13-C15-C16 124°; C2 on C3 axial; Cl4 on C3 equatorial; C9 on C8 equatorial; C12 on C20 axial; N7 on C8 axial; C13 on C12 axial; C3 on C20 equatorial; hydrogen bond N7-H···O14 2.00 Å,5.23

N#C[C@@]1(Cl)CCN[C@@H]2CCC[C@H]([C@H](O)c3c[nH]cn3)[C@H]21:

conformer,shape,energy above the lowest (kcal/mol)
1,C11-C12-C13-O14 67°; C12-C13-O14-H35 -111°; C12-C13-C15-C16 -74°; C2 on C3 axial; Cl4 on C3 equatorial; C9 on C8 equatorial; C12 on C20 equatorial; N7 on C8 equatorial; C13 on C12 equatorial; C3 on C20 equatorial; hydrogen bond O14-H···N19 2.00 Å,0.00
2,C11-C12-C13-O14 -70°; C12-C13-O14-H35 -112°; C12-C13-C15-C16 -79°; hydrogen bond O14-H···N19 2.05 Å,1.88
3,C11-C12-C13-O14 68°; C12-C13-O14-H35 -71°; C12-C13-C15-C16 151°; C2 on C3 axial; Cl4 on C3 equatorial; C9 on C8 equatorial; C12 on C20 equatorial; N7 on C8 equatorial; C13 on C12 equatorial; C3 on C20 equatorial,2.30
4,C11-C12-C13-O14 -72°; C12-C13-O14-H35 -179°; C12-C13-C15-C16 101°,2.98
5,C11-C12-C13-O14 -76°; C12-C13-O14-H35 178°; C12-C13-C15-C16 103°,3.78

N#C[C@@]1(Cl)CCNCC[C@@H]1N[C@@H](O)c1cnn[nH]1:

conformer,shape,energy above the lowest (kcal/mol)
1,C9-C10-N11-C12 86°; C10-N11-C12-O13 81°; N11-C12-O13-H31 31°; N11-C12-C14-C15 43°; hydrogen bond N11-H···N7 2.27 Å,0.00
2,C9-C10-N11-C12 82°; C10-N11-C12-O13 83°; N11-C12-O13-H31 30°; N11-C12-C14-C15 48°,4.14
3,C9-C10-N11-C12 -67°; C10-N11-C12-O13 60°; N11-C12-O13-H31 -78°; N11-C12-C14-C15 92°; hydrogen bond O13-H···N7 1.82 Å,4.98
4,C9-C10-N11-C12 161°; C10-N11-C12-O13 180°; N11-C12-O13-H31 -50°; N11-C12-C14-C15 84°,7.22

N#C[C@@]1(Cl)CCNCC[C@@H]1N[C@H](O)c1cnn[nH]1:

conformer,shape,energy above the lowest (kcal/mol)
1,C9-C10-N11-C12 122°; C10-N11-C12-O13 -74°; N11-C12-O13-H31 178°; N11-C12-C14-C15 110°; hydrogen bond N18-H···N1 2.28 Å,0.00
2,C9-C10-N11-C12 85°; C10-N11-C12-O13 -75°; N11-C12-O13-H31 -80°; N11-C12-C14-C15 146°,0.35
3,C9-C10-N11-C12 171°; C10-N11-C12-O13 -56°; N11-C12-O13-H31 102°; N11-C12-C14-C15 139°,2.33
4,C9-C10-N11-C12 82°; C10-N11-C12-O13 -162°; N11-C12-O13-H31 -163°; N11-C12-C14-C15 -147°; hydrogen bond N18-H···N1 2.27 Å,2.90